**Acidities (computed, gas phase, 298.15 K, ±2 kJ/mol)**

**CC(C)C(C)C(=O)NCS(C)(=O)=O**

ion formed: atom, deprotonation enthalpy (kJ/mol)
CC(C)C(C)C(=O)[N-]CS(C)(=O)=O: N, 1427
[CH2-]S(=O)(=O)CNC(=O)C(C)C(C)C: C, 1502
CC(C)C(C)C(=O)N[CH-]S(C)(=O)=O: C, 1509
C[C-](C(=O)NCS(C)(=O)=O)C(C)C: C, 1511

**CC(C)C=CC[N+](=O)[O-]**

CC(C)C=C[CH-][N+](=O)[O-]: C, 1441

**CN(C)C1CCCC(N)N1**

CN(C)C1CCCC(N)[N-]1: N, 1591
CN(C)C1CCCC([NH-])N1: N, 1628

**NC(=O)CN=CCCc1ccccc1**

[NH-]C(=O)CN=CCCc1ccccc1: N, 1497
NC(=O)[CH-]N=CCCc1ccccc1: C, 1506

**CC(C)(C)CC(=O)C=CCO**

CC(C)(C)[CH-]C(=O)C=CCO: C, 1485
CC(C)(C)CC(=O)C=CC[O-]: O, 1522

**Oc1nccs1**

[O-]c1nccs1: O, 1394

**NC(=O)CCc1ccccc1**

[NH-]C(=O)CCc1ccccc1: N, 1496
NC(=O)[CH-]Cc1ccccc1: C, 1547